Computed heats of reaction (isolated molecules, 298.15 K, ±3 kJ/mol)

reaction: type; ΔH (kJ/mol); ΔG (kJ/mol)
CSCOc1cccc(C)c1 + nitric acid (O[N+](=O)[O-]) -> CSCOc1ccc([N+](=O)[O-])c(C)c1 + water (O): nitration of the aromatic ring with nitric acid; -124; -114
CSCOc1cccc(C)c1 + chlorine (ClCl) -> CSC(Cl)Oc1cccc(C)c1 + hydrogen chloride (Cl): chlorination of a saturated carbon; -121; -118
CSCOc1cccc(C)c1 + chlorine (ClCl) -> CSCOc1ccc(Cl)c(C)c1 + hydrogen chloride (Cl): chlorination of the aromatic ring; -125; -120
CSCOc1cccc(C)c1 + nitric acid (O[N+](=O)[O-]) -> CSCOc1cccc(C)c1[N+](=O)[O-] + water (O): nitration of the aromatic ring with nitric acid; -105; -97
CSCOc1cccc(C2CC2)c1 + chlorine (ClCl) -> CSCOc1cccc(C2CC2)c1Cl + hydrogen chloride (Cl): chlorination of the aromatic ring; -111; -109
CSCOc1cccc(C2CC2)c1 + hydrogen ([H][H]) -> CSCOc1cccc(C(C)C)c1: opening of the three-membered ring with hydrogen; -154; -121
CSCOc1cccc(C2CC2)c1 + chlorine (ClCl) -> ClCSCOc1cccc(C2CC2)c1 + hydrogen chloride (Cl): chlorination of a saturated carbon; -111; -107
CSCOc1cccc(C2CC2)c1 + chlorine (ClCl) -> CSCOc1cc(Cl)cc(C2CC2)c1 + hydrogen chloride (Cl): chlorination of the aromatic ring; -121; -119
CSCOc1cccc(CN)c1 + chlorine (ClCl) -> CSCOc1ccc(Cl)c(CN)c1 + hydrogen chloride (Cl): chlorination of the aromatic ring; -125; -121
CSCOc1cccc(CN)c1 + methane (C) -> methylamine (CN) + CSCOc1cccc(C)c1: exchange of groups with methane; 18; 7
CSCOc1cccc(CN)c1 + chlorine (ClCl) -> NCc1cccc(OCSCCl)c1 + hydrogen chloride (Cl): chlorination of a saturated carbon; -116; -111
CSCOc1cccc(CN)c1 + chlorine (ClCl) -> CSCOc1cc(Cl)cc(CN)c1 + hydrogen chloride (Cl): chlorination of the aromatic ring; -125; -122
CSCOc1cccc(Cc2ccccc2)c1 + chlorine (ClCl) -> CSC(Cl)Oc1cccc(Cc2ccccc2)c1 + hydrogen chloride (Cl): chlorination of a saturated carbon; -121; -117
CSCOc1cccc(Cc2ccccc2)c1 + nitric acid (O[N+](=O)[O-]) -> CSCOc1cccc(Cc2ccc([N+](=O)[O-])cc2)c1 + water (O): nitration of the aromatic ring with nitric acid; -132; -125
CSCOc1cccc(Cc2ccccc2)c1 + chlorine (ClCl) -> CSCOc1cc(Cl)cc(Cc2ccccc2)c1 + hydrogen chloride (Cl): chlorination of the aromatic ring; -124; -121
CSCOc1cccc(Cc2ccccc2)c1 + chlorine (ClCl) -> CSCOc1cccc(Cc2ccccc2Cl)c1 + hydrogen chloride (Cl): chlorination of the aromatic ring; -126; -123
CSCOc1cccc(Cl)c1 + hydrogen peroxide (OO) -> CS(=O)COc1cccc(Cl)c1 + water (O): oxidation of the sulfur atom with hydrogen peroxide; -205; -197
CSCOc1cccc(Cl)c1 + chlorine (ClCl) -> CSCOc1ccc(Cl)c(Cl)c1 + hydrogen chloride (Cl): chlorination of the aromatic ring; -112; -110
CSCOc1cccc(Cl)c1 + nitric acid (O[N+](=O)[O-]) -> CSCOc1cc(Cl)ccc1[N+](=O)[O-] + water (O): nitration of the aromatic ring with nitric acid; -105; -98
CSCOc1cccc(Cl)c1 + chlorine (ClCl) -> CSC(Cl)Oc1cccc(Cl)c1 + hydrogen chloride (Cl): chlorination of a saturated carbon; -119; -116
CSCOc1cccc(NC(C)=O)c1 + nitric acid (O[N+](=O)[O-]) -> CSCOc1cc(NC(C)=O)ccc1[N+](=O)[O-] + water (O): nitration of the aromatic ring with nitric acid; -108; -102
CSCOc1cccc(NC(C)=O)c1 + chlorine (ClCl) -> CSCOc1cc(NC(C)=O)ccc1Cl + hydrogen chloride (Cl): chlorination of the aromatic ring; -113; -111
CSCOc1cccc(NC(C)=O)c1 + chlorine (ClCl) -> CSCOc1cccc(NC(=O)CCl)c1 + hydrogen chloride (Cl): chlorination of a saturated carbon; -111; -105
CSCOc1cccc(NC(C)=O)c1 + chlorine (ClCl) -> CSCOc1ccc(Cl)c(NC(C)=O)c1 + hydrogen chloride (Cl): chlorination of the aromatic ring; -127; -123